## Enthalpies of isomers (computed, isolated molecules, 298.15 K)

### C16H24N2OS3 (±0.04 eV)

isomer: relative enthalpy (eV)
OCC[C@@]1([C@H](Cc2ccccc2)NC2CSSC2)CCNS1: 0.000
CCO[C@@]1(CN[C@@H]2CSCS2)C[C@H](/C=C\c2cccs2)CN1: 0.391

### C10H11NOS (±0.01 eV)

Nc1ccc(/C=C/C(=O)CS)cc1: 0.000
Nc1ccc(/C=C\C(=O)CS)cc1: 0.172

### C8H16OSi (±0.009 eV)

C[Si](C)(C)[C@@H]1C[C@H]1[C@@H]1CO1: 0.000
C[Si](C)(C)[C@@H]1C[C@H]1[C@H]1CO1: 0.008
C[Si](C)(C)[C@@H]1C[C@@H]1[C@@H]1CO1: 0.043
C[Si](C)(C)[C@@H]1C[C@@H]1[C@H]1CO1: 0.074